Calculated conformers (gas phase, atoms numbered as in the SMILES, hydrogens last, from a machine-learned potential, ±0.4 kJ/mol)

C#Cc1cnnc(NC(=O)[C@H]2C[C@@](CO)(OC)O2)n1:

| conformer | shape | ΔE (kJ/mol) |
| --- | --- | --- |
| 1 | N6-C7-N8-C9 164°; C7-N8-C9-O10 177°; N8-C9-C11-C12 -159°; C12-C13-C14-O15 -51°; C13-C14-O15-H28 -61° | 0.0 |
| 2 | N6-C7-N8-C9 -22°; C7-N8-C9-O10 175°; N8-C9-C11-C12 -155°; C12-C13-C14-O15 -50°; C13-C14-O15-H28 -62° | 2.4 |
| 3 | N6-C7-N8-C9 -162°; C7-N8-C9-O10 -2°; N8-C9-C11-C12 -117°; C12-C13-C14-O15 73°; C13-C14-O15-H28 58°; hydrogen bond N8-H···O18 2.09 Å | 4.9 |
| 4 | N6-C7-N8-C9 -174°; C7-N8-C9-O10 -3°; N8-C9-C11-C12 -104°; C12-C13-C14-O15 -48°; C13-C14-O15-H28 -60°; hydrogen bond N8-H···O18 2.08 Å | 5.4 |
| 5 | N6-C7-N8-C9 13°; C7-N8-C9-O10 -2°; N8-C9-C11-C12 -124°; C12-C13-C14-O15 -49°; C13-C14-O15-H28 -65°; hydrogen bond N8-H···O18 2.10 Å | 6.8 |

CNc1ccnc(C#COC(=O)c2[nH]nnc2Br)n1:

| conformer | shape | ΔE (kJ/mol) |
| --- | --- | --- |
| 1 | C1-N2-C3-C4 4°; C9-O10-C11-O12 -1°; O10-C11-C13-N14 179° | 0.0 |
| 2 | C1-N2-C3-C4 175°; C9-O10-C11-O12 2°; O10-C11-C13-N14 -179° | 0.9 |
| 3 | C1-N2-C3-C4 -174°; C9-O10-C11-O12 -1°; O10-C11-C13-N14 180° | 2.3 |
| 4 | C1-N2-C3-C4 -175°; C9-O10-C11-O12 -2°; O10-C11-C13-N14 -1° | 4.3 |
| 5 | C1-N2-C3-C4 -175°; C9-O10-C11-O12 -2°; O10-C11-C13-N14 -1° | 4.9 |

CP(C)c1cc(OC(F)(F)F)cc(B(O)O)c1:

| conformer | shape | ΔE (kJ/mol) |
| --- | --- | --- |
| 1 | C1-P2-C4-C5 104°; C5-C6-O7-C8 9°; C6-O7-C8-F9 57°; C12-C13-B14-O15 171°; C13-B14-O15-H26 -2° | 0.0 |
| 2 | C1-P2-C4-C5 -133°; C5-C6-O7-C8 -178°; C6-O7-C8-F9 -62°; C12-C13-B14-O15 -180°; C13-B14-O15-H26 -180° | 7.1 |
| 3 | C1-P2-C4-C5 173°; C5-C6-O7-C8 -10°; C6-O7-C8-F9 -56°; C12-C13-B14-O15 0°; C13-B14-O15-H26 -180° | 7.6 |
| 4 | C1-P2-C4-C5 -132°; C5-C6-O7-C8 -10°; C6-O7-C8-F9 -56°; C12-C13-B14-O15 1°; C13-B14-O15-H26 180° | 7.7 |
| 5 | C1-P2-C4-C5 -55°; C5-C6-O7-C8 -178°; C6-O7-C8-F9 179°; C12-C13-B14-O15 -180°; C13-B14-O15-H26 180° | 7.9 |

O=C(Nc1c[nH]cn1)[C@H]1CNC[C@H]2Cc3nncnc3CC[C@@H]21:

| conformer | shape | ΔE (kJ/mol) |
| --- | --- | --- |
| 1 | O1-C2-N3-C4 0°; C2-N3-C4-C5 0°; O1-C2-C9-C10 -71°; C2 on C9 equatorial; C14 on C13 equatorial; C22 on C23 equatorial | 0.0 |
| 2 | O1-C2-N3-C4 0°; C2-N3-C4-C5 2°; O1-C2-C9-C10 -68°; C2 on C9 equatorial; C14 on C13 equatorial; C22 on C23 equatorial | 0.1 |
| 3 | O1-C2-N3-C4 0°; C2-N3-C4-C5 0°; O1-C2-C9-C10 -71°; C2 on C9 equatorial; C14 on C13 equatorial; C22 on C23 equatorial | 1.6 |
| 4 | O1-C2-N3-C4 -1°; C2-N3-C4-C5 1°; O1-C2-C9-C10 -69°; C2 on C9 equatorial; C14 on C13 equatorial; C22 on C23 equatorial | 1.7 |
| 5 | O1-C2-N3-C4 0°; C2-N3-C4-C5 0°; O1-C2-C9-C10 113°; C2 on C9 equatorial; C14 on C13 equatorial; C22 on C23 equatorial | 9.2 |

O=C(Nc1c[nH]cn1)[C@H]1CNC[C@@H]2Cc3nncnc3CC[C@H]21:

| conformer | shape | ΔE (kJ/mol) |
| --- | --- | --- |
| 1 | O1-C2-N3-C4 0°; C2-N3-C4-C5 0°; O1-C2-C9-C10 -57°; C2 on C9 axial; C14 on C13 equatorial; C22 on C23 equatorial | 0.0 |
| 2 | O1-C2-N3-C4 0°; C2-N3-C4-C5 1°; O1-C2-C9-C10 146°; C2 on C9 axial; C14 on C13 equatorial; C22 on C23 equatorial; hydrogen bond N3-H···N11 2.02 Å | 0.8 |
| 3 | O1-C2-N3-C4 -1°; C2-N3-C4-C5 -1°; O1-C2-C9-C10 146°; C2 on C9 axial; C14 on C13 equatorial; C22 on C23 equatorial; hydrogen bond N3-H···N11 2.00 Å | 2.5 |
| 4 | O1-C2-N3-C4 -4°; C2-N3-C4-C5 3°; O1-C2-C9-C10 -46°; C2 on C9 axial; C14 on C13 equatorial; C22 on C23 equatorial | 11.5 |
| 5 | O1-C2-N3-C4 166°; C2-N3-C4-C5 124°; O1-C2-C9-C10 -72°; C2 on C9 axial; C14 on C13 equatorial; C22 on C23 equatorial | 21.1 |

O=C(Nc1c[nH]cn1)[C@H]1CNC[C@@H]2Cc3nncnc3CC[C@@H]21:

| conformer | shape | ΔE (kJ/mol) |
| --- | --- | --- |
| 1 | O1-C2-N3-C4 0°; C2-N3-C4-C5 0°; O1-C2-C9-C10 -65°; C2 on C9 equatorial; C14 on C13 axial; C22 on C23 equatorial | 0.0 |
| 2 | O1-C2-N3-C4 -1°; C2-N3-C4-C5 1°; O1-C2-C9-C10 -22°; C2 on C9 axial; C14 on C13 equatorial; C22 on C23 axial | 0.5 |
| 3 | O1-C2-N3-C4 1°; C2-N3-C4-C5 0°; O1-C2-C9-C10 129°; C2 on C9 equatorial; C14 on C13 axial; C22 on C23 equatorial | 4.6 |
| 4 | O1-C2-N3-C4 0°; C2-N3-C4-C5 1°; O1-C2-C9-C10 -112°; C2 on C9 axial; C14 on C13 equatorial; C22 on C23 axial | 4.9 |